Reaction energies (computed, isolated molecules, 298.15 K, machine-learned potential, ±0.02 eV)

reaction	reaction enthalpy (eV)	Gibbs energy of reaction (eV)
CC(=[N+]=[N-])B(O)O + ClCl -> [N-]=[N+]=C(CCl)B(O)O + Cl	-1.334	-1.290
CC(=[N+]=[N-])B(O)O + C -> CC + [N-]=[N+]=CB(O)O	0.118	0.112
CC(=[N+]=[N-])C(=O)O -> CC=[N+]=[N-] + O=C=O	0.008	-0.457
CC(=[N+]=[N-])C(=O)O + C -> CC(=O)O + CC=[N+]=[N-]	0.403	0.284
CC(=[N+]=[N-])C1CC1 + O -> CC(O)C1CC1 + N#N	-2.602	-2.531
CC(=[N+]=[N-])C1CC1 + ClCl -> [N-]=[N+]=C(CCl)C1CC1 + Cl	-1.267	-1.238
CC(=[N+]=[N-])C1CO1 + ClCl -> CC(=[N+]=[N-])C1(Cl)CO1 + Cl	-1.288	-1.268
CC(=[N+]=[N-])C1CO1 + O -> CC(O)C1CO1 + N#N	-2.641	-2.565
CC(=[N+]=[N-])S(C)(=O)=O + ClCl -> CS(=O)(=O)C(CCl)=[N+]=[N-] + Cl	-1.225	-1.176
CC(=[N+]=[N-])S(C)(=O)=O + O -> CC(O)S(C)(=O)=O + N#N	-2.649	-2.568
CC(=[N+]=[N-])[N+](=O)[O-] + O -> CC(O)[N+](=O)[O-] + N#N	-2.747	-2.705
CC(=[N+]=[N-])[N+](=O)[O-] + C -> CC + [N-]=[N+]=C[N+](=O)[O-]	0.302	0.280